**Calculated acidities (isolated molecules, 298.15 K, from a machine-learned potential, ±0.5 kcal/mol)**

**O=C1C=CC=CC1Br**

ion formed	atom	deprotonation enthalpy (kcal/mol)
O=c1cccc[c-]1Br	C	321.3

**FCC=CCS**

ion formed	atom	deprotonation enthalpy (kcal/mol)
FCC=CC[S-]	S	347.7

**CC1CC(CO)OC1=O**

ion formed	atom	deprotonation enthalpy (kcal/mol)
CC1CC(C[O-])OC1=O	O	363.0
C[C-]1CC(CO)OC1=O	C	364.4